Reaction enthalpies from bond strengths (calculated, isolated molecules, 298.15 K, bond dissociation enthalpies in kcal/mol, machine-learned potential, ±0.5 kcal/mol)

CNS(=O)(=O)COC(C)=O + hydrogen ([H][H]) -> acetaldehyde (CC=O) + CNS(=O)(=O)CO
Broken: C-O in CNS(=O)(=O)COC(C)=O 100.2, H-H in hydrogen ([H][H]) 104.1
Formed: C-H in acetaldehyde (CC=O) 89.1, O-H in CNS(=O)(=O)CO 109.1
ΔH = 204.3 - 198.2 = 6.1 kcal/mol